Isomers of C12H18BN3O4S, calculated (isolated molecules, 298.15 K, from a machine-learned potential, ±0.9 kcal/mol)

| isomer | ΔH relative to the lowest isomer listed (kcal/mol) |
| --- | --- |
| C=C[C@@H]1[C@@H](Oc2nccnn2)[C@@H](B(O)O)CS[C@H]1CCO | 14.6 |
| O=C(N[C@@H]1Cc2cnoc2C1)S[C@@H]1CCCN[C@H]1B(O)O | 0.0 |